Proton affinities, calculated (gas phase, 298.15 K, ±2 kJ/mol)

**CC(=O)NC(Cc1ccc(F)cc1)N=O**

| ion formed | atom | proton affinity (kJ/mol) |
| --- | --- | --- |
| CC(=[OH+])NC(Cc1ccc(F)cc1)N=O | O | 884.3 |

**OB(O)C1C=CCCC1Cl**

| ion formed | atom | proton affinity (kJ/mol) |
| --- | --- | --- |
| OB([OH2+])C1C=CCCC1Cl | O | 797.9 |

**CC(=O)CC(=O)NCC(C)C**

| ion formed | atom | proton affinity (kJ/mol) |
| --- | --- | --- |
| CC(=O)CC(=[OH+])NCC(C)C | O | 924.6 |

**CNC(C)(F)c1cnc(Nc2ncsn2)cn1**

| ion formed | atom | proton affinity (kJ/mol) |
| --- | --- | --- |
| CNC(C)(F)c1cnc(Nc2ncsn2)c[nH+]1 | N | 953.2 |
| C[NH2+]C(C)(F)c1cnc(Nc2ncsn2)cn1 | N | 951.2 |
| CNC(C)(F)c1c[nH+]c(Nc2ncsn2)cn1 | N | 950.4 |
| CNC(C)(F)c1cnc(Nc2ncs[nH+]2)cn1 | N | 922.5 |
| CNC(C)(F)c1cnc(Nc2nsc[nH+]2)cn1 | N | 921.0 |
| CNC(C)(F)c1cnc([NH2+]c2ncsn2)cn1 | N | 831.7 |

**CC(=O)OCOC(=O)C(O)N(C)C**

| ion formed | atom | proton affinity (kJ/mol) |
| --- | --- | --- |
| CC(=O)OCOC(=O)C(O)[NH+](C)C | N | 961.2 |

**COC(=O)C1CCN(C#N)C(=O)C1**

| ion formed | atom | proton affinity (kJ/mol) |
| --- | --- | --- |
| COC(=O)C1CCN(C#N)C(=[OH+])C1 | O | 852.7 |
| COC(=O)C1CCN(C#[NH+])C(=O)C1 | N | 846.8 |
| COC(=[OH+])C1CCN(C#N)C(=O)C1 | O | 812.9 |